## Proton affinities (calculated, isolated molecules, 298.15 K, machine-learned potential, ±2 kJ/mol)

### CCOC(=O)c1cccc(NC(C)=O)c1

{"ion_formed": "CCOC(=O)c1cccc(NC(C)=[OH+])c1", "atom": "O", "proton_affinity_kj_per_mol": 884.2}
{"ion_formed": "CCOC(=[OH+])c1cccc(NC(C)=O)c1", "atom": "O", "proton_affinity_kj_per_mol": 877.5}
{"ion_formed": "CC[OH+]C(=O)c1cccc(NC(C)=O)c1", "atom": "O", "proton_affinity_kj_per_mol": 791.9}

### COc1cccc(CCC=O)c1

{"ion_formed": "COc1cccc(CCC=[OH+])c1", "atom": "O", "proton_affinity_kj_per_mol": 838.8}
{"ion_formed": "C[OH+]c1cccc(CCC=O)c1", "atom": "O", "proton_affinity_kj_per_mol": 805.9}

### CC(=O)CN=C=N

{"ion_formed": "CC(=O)CN=C=[NH2+]", "atom": "N", "proton_affinity_kj_per_mol": 883.1}
{"ion_formed": "CC(=O)C[NH+]=C=N", "atom": "N", "proton_affinity_kj_per_mol": 862.0}
{"ion_formed": "CC(=[OH+])CN=C=N", "atom": "O", "proton_affinity_kj_per_mol": 844.7}

### CC(=O)NC1OC1S

{"ion_formed": "CC(=[OH+])NC1OC1S", "atom": "O", "proton_affinity_kj_per_mol": 875.9}
{"ion_formed": "CC(=O)NC1OC1[SH2+]", "atom": "S", "proton_affinity_kj_per_mol": 787.7}

### CSc1cccc(Cc2ccccc2)n1

{"ion_formed": "CSc1cccc(Cc2ccccc2)[nH+]1", "atom": "N", "proton_affinity_kj_per_mol": 971.7}
{"ion_formed": "C[SH+]c1cccc(Cc2ccccc2)n1", "atom": "S", "proton_affinity_kj_per_mol": 845.3}

### C#CCCC(=O)N=CC1CCC1

{"ion_formed": "C#CCCC(=O)[NH+]=CC1CCC1", "atom": "N", "proton_affinity_kj_per_mol": 931.4}
{"ion_formed": "C#CCCC(=[OH+])N=CC1CCC1", "atom": "O", "proton_affinity_kj_per_mol": 879.8}

### CN(C)CC=CC(=O)Cc1ccccc1

{"ion_formed": "C[NH+](C)CC=CC(=O)Cc1ccccc1", "atom": "N", "proton_affinity_kj_per_mol": 995.7}
{"ion_formed": "CN(C)CC=CC(=[OH+])Cc1ccccc1", "atom": "O", "proton_affinity_kj_per_mol": 883.3}

### C=Cc1coc(C(C)C)n1

{"ion_formed": "C=Cc1coc(C(C)C)[nH+]1", "atom": "N", "proton_affinity_kj_per_mol": 924.7}

### CC(C)(C)c1ccncc1Cl

{"ion_formed": "CC(C)(C)c1cc[nH+]cc1Cl", "atom": "N", "proton_affinity_kj_per_mol": 932.8}